**Bond dissociation enthalpies (calculated, gas phase, 298.15 K, machine-learned potential, ±0.02 eV)**

Nc1ccnnc1

| bond | radicals formed | bond dissociation enthalpy (eV) |
| --- | --- | --- |
| C-H | Nc1[c]cnnc1 + [H] (hydrogen atom) | 4.852 |
| C-H | Nc1c[c]nnc1 + [H] (hydrogen atom) | 4.713 |
| C-H | Nc1[c]nncc1 + [H] (hydrogen atom) | 4.652 |
| C-N | [NH2] (amino radical) + [c]1ccnnc1 | 4.565 |
| N-H | [NH]c1ccnnc1 + [H] (hydrogen atom) | 4.158 |

Nc1ccnnc1Br

| bond | radicals formed | bond dissociation enthalpy (eV) |
| --- | --- | --- |
| C-H | Nc1[c]cnnc1Br + [H] (hydrogen atom) | 4.864 |
| C-H | Nc1c[c]nnc1Br + [H] (hydrogen atom) | 4.751 |
| C-N | [NH2] (amino radical) + Brc1[c]ccnn1 | 4.716 |
| N-H | [NH]c1ccnnc1Br + [H] (hydrogen atom) | 4.203 |
| C-Br | Nc1[c]nncc1 + [Br] (bromine atom) | 3.388 |